Calculated proton affinities of CBCC#N (isolated molecules, 298.15 K, from a machine-learned potential, ±1.7 kJ/mol)

ion formed: atom; proton affinity (kJ/mol)
CBCC#[NH+]: N; 806.7